Calculated conformers of O=C(Cc1ccnnn1)[C@H]1CCC[C@H]2CCC[C@@H]([N+](=O)[O-])[C@@H]21 (gas phase, atoms numbered as in the SMILES, hydrogens last, machine-learned potential, ±0.4 kJ/mol)

conformer: shape | ΔE (kJ/mol)
1: O1-C2-C3-C4 -2°; C2-C3-C4-C5 -60°; O1-C2-C10-C11 -85°; C17-C18-N19-O20 -145°; C2 on C10 equatorial; C15 on C14 equatorial; C18 on C22 equatorial; C13 on C14 equatorial; N19 on C18 equatorial; C10 on C22 equatorial | 0.00
2: O1-C2-C3-C4 -125°; C2-C3-C4-C5 101°; O1-C2-C10-C11 -88°; C17-C18-N19-O20 -142°; C2 on C10 equatorial; C15 on C14 equatorial; C18 on C22 equatorial; C13 on C14 equatorial; N19 on C18 equatorial; C10 on C22 equatorial | 5.08
3: O1-C2-C3-C4 0°; C2-C3-C4-C5 59°; O1-C2-C10-C11 141°; C17-C18-N19-O20 -87°; C2 on C10 equatorial; C15 on C14 equatorial; C18 on C22 equatorial; C13 on C14 equatorial; N19 on C18 equatorial; C10 on C22 equatorial | 6.01
4: O1-C2-C3-C4 -73°; C2-C3-C4-C5 61°; O1-C2-C10-C11 120°; C17-C18-N19-O20 -95°; C2 on C10 equatorial; C15 on C14 equatorial; C18 on C22 equatorial; C13 on C14 equatorial; N19 on C18 equatorial; C10 on C22 equatorial | 8.76
5: O1-C2-C3-C4 -78°; C2-C3-C4-C5 70°; O1-C2-C10-C11 -97°; C17-C18-N19-O20 35°; C2 on C10 equatorial; C15 on C14 equatorial; C18 on C22 equatorial; C13 on C14 equatorial; N19 on C18 equatorial; C10 on C22 equatorial | 9.54